Calculated geometry (isolated molecules, Å, at the energy minimum):

13
C2H7N3O
H 2.045 1.135 0.649
N 2.072 0.299 0.082
O -0.387 -0.223 -1.691
N -2.149 0.582 -0.484
H -2.694 0.313 0.317
C 1.122 -0.681 0.546
C -0.901 0.000 -0.611
H -2.662 0.585 -1.348
H -0.587 0.246 1.380
N -0.281 -0.280 0.580
H 1.848 0.557 -0.870
H 1.190 -1.547 -0.105
H 1.384 -0.987 1.556
SMILES: NCNC(N)=O